Enthalpies of homolysis (calculated, gas phase, 298.15 K, some bonds left out, from a machine-learned potential, ±3 kJ/mol)

CC(=O)NCNC(=O)c1cccc(Cl)c1

{"bond": "C-C", "radicals_formed": "methyl radical, [CH3] + O=[C]NCNC(=O)c1cccc(Cl)c1", "enthalpy_of_homolysis_kj_per_mol": 375}
{"bond": "C-H", "radicals_formed": "CC(=O)N[CH]NC(=O)c1cccc(Cl)c1 + hydrogen atom, [H]", "enthalpy_of_homolysis_kj_per_mol": 380}
{"bond": "C-N", "radicals_formed": "[CH2]NC(C)=O + [NH]C(=O)c1cccc(Cl)c1", "enthalpy_of_homolysis_kj_per_mol": 389}
{"bond": "C-N", "radicals_formed": "CC([NH])=O + [CH2]NC(=O)c1cccc(Cl)c1", "enthalpy_of_homolysis_kj_per_mol": 391}
{"bond": "C-Cl", "radicals_formed": "CC(=O)NCNC(=O)c1c[c]ccc1 + chlorine atom, [Cl]", "enthalpy_of_homolysis_kj_per_mol": 404}
{"bond": "C-H", "radicals_formed": "[CH2]C(=O)NCNC(=O)c1cccc(Cl)c1 + hydrogen atom, [H]", "enthalpy_of_homolysis_kj_per_mol": 411}
{"bond": "C-N", "radicals_formed": "acetyl radical, C[C]=O + [NH]CNC(=O)c1cccc(Cl)c1", "enthalpy_of_homolysis_kj_per_mol": 415}
{"bond": "C-N", "radicals_formed": "CC(=O)NC[NH] + O=[C]c1cccc(Cl)c1", "enthalpy_of_homolysis_kj_per_mol": 416}
{"bond": "C-C", "radicals_formed": "CC(=O)NCN[C]=O + Clc1c[c]ccc1", "enthalpy_of_homolysis_kj_per_mol": 427}
{"bond": "N-H", "radicals_formed": "CC(=O)NC[N]C(=O)c1cccc(Cl)c1 + hydrogen atom, [H]", "enthalpy_of_homolysis_kj_per_mol": 458}
{"bond": "C-H", "radicals_formed": "CC(=O)NCNC(=O)c1[c]ccc(Cl)c1 + hydrogen atom, [H]", "enthalpy_of_homolysis_kj_per_mol": 469}
{"bond": "C-H", "radicals_formed": "CC(=O)NCNC(=O)c1c[c]cc(Cl)c1 + hydrogen atom, [H]", "enthalpy_of_homolysis_kj_per_mol": 473}
{"bond": "C-H", "radicals_formed": "CC(=O)NCNC(=O)c1[c]c(Cl)ccc1 + hydrogen atom, [H]", "enthalpy_of_homolysis_kj_per_mol": 474}
{"bond": "C-H", "radicals_formed": "CC(=O)NCNC(=O)c1cc[c]c(Cl)c1 + hydrogen atom, [H]", "enthalpy_of_homolysis_kj_per_mol": 480}

CC(=O)NCNC(=O)c1cccc(F)c1

{"bond": "C-C", "radicals_formed": "methyl radical, [CH3] + O=[C]NCNC(=O)c1cccc(F)c1", "enthalpy_of_homolysis_kj_per_mol": 376}
{"bond": "C-H", "radicals_formed": "CC(=O)N[CH]NC(=O)c1cccc(F)c1 + hydrogen atom, [H]", "enthalpy_of_homolysis_kj_per_mol": 381}
{"bond": "C-N", "radicals_formed": "[CH2]NC(C)=O + [NH]C(=O)c1cccc(F)c1", "enthalpy_of_homolysis_kj_per_mol": 389}
{"bond": "C-N", "radicals_formed": "CC([NH])=O + [CH2]NC(=O)c1cccc(F)c1", "enthalpy_of_homolysis_kj_per_mol": 392}
{"bond": "C-H", "radicals_formed": "[CH2]C(=O)NCNC(=O)c1cccc(F)c1 + hydrogen atom, [H]", "enthalpy_of_homolysis_kj_per_mol": 411}
{"bond": "C-N", "radicals_formed": "acetyl radical, C[C]=O + [NH]CNC(=O)c1cccc(F)c1", "enthalpy_of_homolysis_kj_per_mol": 415}
{"bond": "C-N", "radicals_formed": "CC(=O)NC[NH] + O=[C]c1cccc(F)c1", "enthalpy_of_homolysis_kj_per_mol": 417}
{"bond": "C-C", "radicals_formed": "CC(=O)NCN[C]=O + Fc1c[c]ccc1", "enthalpy_of_homolysis_kj_per_mol": 428}
{"bond": "N-H", "radicals_formed": "CC(=O)NC[N]C(=O)c1cccc(F)c1 + hydrogen atom, [H]", "enthalpy_of_homolysis_kj_per_mol": 458}
{"bond": "N-H", "radicals_formed": "CC(=O)[N]CNC(=O)c1cccc(F)c1 + hydrogen atom, [H]", "enthalpy_of_homolysis_kj_per_mol": 461}
{"bond": "C-H", "radicals_formed": "CC(=O)NCNC(=O)c1[c]ccc(F)c1 + hydrogen atom, [H]", "enthalpy_of_homolysis_kj_per_mol": 470}
{"bond": "C-H", "radicals_formed": "CC(=O)NCNC(=O)c1c[c]cc(F)c1 + hydrogen atom, [H]", "enthalpy_of_homolysis_kj_per_mol": 474}
{"bond": "C-H", "radicals_formed": "CC(=O)NCNC(=O)c1[c]c(F)ccc1 + hydrogen atom, [H]", "enthalpy_of_homolysis_kj_per_mol": 478}
{"bond": "C-H", "radicals_formed": "CC(=O)NCNC(=O)c1cc[c]c(F)c1 + hydrogen atom, [H]", "enthalpy_of_homolysis_kj_per_mol": 483}
{"bond": "C-F", "radicals_formed": "CC(=O)NCNC(=O)c1c[c]ccc1 + fluorine atom, [F]", "enthalpy_of_homolysis_kj_per_mol": 529}

CC(=O)NCNC(=O)c1cccc(N(C)C)c1

{"bond": "C-N", "radicals_formed": "C[N]c1cccc(C(=O)NCNC(C)=O)c1 + methyl radical, [CH3]", "enthalpy_of_homolysis_kj_per_mol": 295}
{"bond": "C-C", "radicals_formed": "methyl radical, [CH3] + CN(C)c1cccc(C(=O)NCN[C]=O)c1", "enthalpy_of_homolysis_kj_per_mol": 374}
{"bond": "C-H", "radicals_formed": "[CH2]N(C)c1cccc(C(=O)NCNC(C)=O)c1 + hydrogen atom, [H]", "enthalpy_of_homolysis_kj_per_mol": 377}
{"bond": "C-H", "radicals_formed": "CC(=O)N[CH]NC(=O)c1cccc(N(C)C)c1 + hydrogen atom, [H]", "enthalpy_of_homolysis_kj_per_mol": 380}
{"bond": "C-N", "radicals_formed": "[CH2]NC(C)=O + CN(C)c1cccc(C([NH])=O)c1", "enthalpy_of_homolysis_kj_per_mol": 387}
{"bond": "C-N", "radicals_formed": "CC([NH])=O + [CH2]NC(=O)c1cccc(N(C)C)c1", "enthalpy_of_homolysis_kj_per_mol": 389}
{"bond": "C-N", "radicals_formed": "CC(=O)NCNC(=O)c1c[c]ccc1 + C[N]C", "enthalpy_of_homolysis_kj_per_mol": 398}
{"bond": "C-H", "radicals_formed": "[CH2]C(=O)NCNC(=O)c1cccc(N(C)C)c1 + hydrogen atom, [H]", "enthalpy_of_homolysis_kj_per_mol": 411}
{"bond": "C-N", "radicals_formed": "acetyl radical, C[C]=O + CN(C)c1cccc(C(=O)NC[NH])c1", "enthalpy_of_homolysis_kj_per_mol": 413}
{"bond": "C-N", "radicals_formed": "CC(=O)NC[NH] + CN(C)c1cccc([C]=O)c1", "enthalpy_of_homolysis_kj_per_mol": 413}
{"bond": "C-C", "radicals_formed": "CC(=O)NCN[C]=O + CN(C)c1c[c]ccc1", "enthalpy_of_homolysis_kj_per_mol": 429}
{"bond": "N-H", "radicals_formed": "CC(=O)NC[N]C(=O)c1cccc(N(C)C)c1 + hydrogen atom, [H]", "enthalpy_of_homolysis_kj_per_mol": 453}
{"bond": "N-H", "radicals_formed": "CC(=O)[N]CNC(=O)c1cccc(N(C)C)c1 + hydrogen atom, [H]", "enthalpy_of_homolysis_kj_per_mol": 459}
{"bond": "C-H", "radicals_formed": "CC(=O)NCNC(=O)c1[c]c(N(C)C)ccc1 + hydrogen atom, [H]", "enthalpy_of_homolysis_kj_per_mol": 461}
{"bond": "C-H", "radicals_formed": "CC(=O)NCNC(=O)c1cc[c]c(N(C)C)c1 + hydrogen atom, [H]", "enthalpy_of_homolysis_kj_per_mol": 466}
{"bond": "C-H", "radicals_formed": "CC(=O)NCNC(=O)c1[c]ccc(N(C)C)c1 + hydrogen atom, [H]", "enthalpy_of_homolysis_kj_per_mol": 469}
{"bond": "C-H", "radicals_formed": "CC(=O)NCNC(=O)c1c[c]cc(N(C)C)c1 + hydrogen atom, [H]", "enthalpy_of_homolysis_kj_per_mol": 469}

CC(=O)NCNC(=O)c1cccc(O)c1

{"bond": "O-H", "radicals_formed": "CC(=O)NCNC(=O)c1cccc([O])c1 + hydrogen atom, [H]", "enthalpy_of_homolysis_kj_per_mol": 372}
{"bond": "C-C", "radicals_formed": "methyl radical, [CH3] + O=[C]NCNC(=O)c1cccc(O)c1", "enthalpy_of_homolysis_kj_per_mol": 373}
{"bond": "C-H", "radicals_formed": "CC(=O)N[CH]NC(=O)c1cccc(O)c1 + hydrogen atom, [H]", "enthalpy_of_homolysis_kj_per_mol": 382}
{"bond": "C-N", "radicals_formed": "[CH2]NC(C)=O + [NH]C(=O)c1cccc(O)c1", "enthalpy_of_homolysis_kj_per_mol": 388}
{"bond": "C-N", "radicals_formed": "CC([NH])=O + [CH2]NC(=O)c1cccc(O)c1", "enthalpy_of_homolysis_kj_per_mol": 389}
{"bond": "C-H", "radicals_formed": "[CH2]C(=O)NCNC(=O)c1cccc(O)c1 + hydrogen atom, [H]", "enthalpy_of_homolysis_kj_per_mol": 410}
{"bond": "C-N", "radicals_formed": "acetyl radical, C[C]=O + [NH]CNC(=O)c1cccc(O)c1", "enthalpy_of_homolysis_kj_per_mol": 413}
{"bond": "C-N", "radicals_formed": "CC(=O)NC[NH] + O=[C]c1cccc(O)c1", "enthalpy_of_homolysis_kj_per_mol": 415}
{"bond": "C-C", "radicals_formed": "CC(=O)NCN[C]=O + Oc1c[c]ccc1", "enthalpy_of_homolysis_kj_per_mol": 429}
{"bond": "N-H", "radicals_formed": "CC(=O)NC[N]C(=O)c1cccc(O)c1 + hydrogen atom, [H]", "enthalpy_of_homolysis_kj_per_mol": 458}
{"bond": "N-H", "radicals_formed": "CC(=O)[N]CNC(=O)c1cccc(O)c1 + hydrogen atom, [H]", "enthalpy_of_homolysis_kj_per_mol": 460}
{"bond": "C-O", "radicals_formed": "CC(=O)NCNC(=O)c1c[c]ccc1 + hydroxyl radical, [OH]", "enthalpy_of_homolysis_kj_per_mol": 468}
{"bond": "C-H", "radicals_formed": "CC(=O)NCNC(=O)c1[c]ccc(O)c1 + hydrogen atom, [H]", "enthalpy_of_homolysis_kj_per_mol": 469}
{"bond": "C-H", "radicals_formed": "CC(=O)NCNC(=O)c1c[c]cc(O)c1 + hydrogen atom, [H]", "enthalpy_of_homolysis_kj_per_mol": 473}
{"bond": "C-H", "radicals_formed": "CC(=O)NCNC(=O)c1cc[c]c(O)c1 + hydrogen atom, [H]", "enthalpy_of_homolysis_kj_per_mol": 476}
{"bond": "C-H", "radicals_formed": "CC(=O)NCNC(=O)c1[c]c(O)ccc1 + hydrogen atom, [H]", "enthalpy_of_homolysis_kj_per_mol": 477}